**Enthalpies of isomers of C6H11N3S (computed, gas phase, 298.15 K, ±0.5 kcal/mol)**

isomer: relative enthalpy (kcal/mol)
CSc1cn(C)c(CN)n1: 0.0
NCc1ccc(S)n1CN: 1.8
CC(C)Cn1nncc1S: 16.2
NC#C[C@@]1(NN)CCSC1: 58.2